**Bond dissociation enthalpies of C#Cc1ccc(O)cn1, calculated (isolated molecules, 298.15 K, ±0.02 eV)**

| bond | radicals formed | bond dissociation enthalpy (eV) |
| --- | --- | --- |
| O-H | C#Cc1ccc([O])cn1 + hydrogen atom ([H]) | 3.761 |
| C-H | C#Cc1ccc(O)[c]n1 + hydrogen atom ([H]) | 4.600 |
| C-O | C#Cc1cc[c]cn1 + hydroxyl radical ([OH]) | 4.850 |
| C-H | C#Cc1c[c]c(O)cn1 + hydrogen atom ([H]) | 4.918 |
| C-H | C#Cc1[c]cc(O)cn1 + hydrogen atom ([H]) | 4.928 |
| C-H | [C]#Cc1ccc(O)cn1 + hydrogen atom ([H]) | 5.714 |
| C-C | [C]#C + Oc1cc[c]nc1 | 5.825 |